## Proton affinities (calculated, isolated molecules, 298.15 K, from a machine-learned potential, ±0.6 kcal/mol)

### NC(=O)c1cccc(OC2CCNC2)c1

ion formed: atom | proton affinity (kcal/mol)
NC(=O)c1cccc(OC2CC[NH2+]C2)c1: N | 231.8
NC(=[OH+])c1cccc(OC2CCNC2)c1: O | 218.4

### NC(=O)c1cccc2cccc(F)c12

NC(=[OH+])c1cccc2cccc(F)c12: O | 217.1

### NC(=O)c1ccccc1C(=O)Nc1cccnc1

NC(=O)c1ccccc1C(=O)Nc1ccc[nH+]c1: N | 235.3
NC(=[OH+])c1ccccc1C(=O)Nc1cccnc1: O | 223.8
NC(=O)c1ccccc1C(=[OH+])Nc1cccnc1: O | 223.7

### NC(=O)c1ccccc1OC(F)(F)F

NC(=[OH+])c1ccccc1OC(F)(F)F: O | 211.8

### NC(=O)c1ccnc(C=Cc2nccnc2Oc2ccccc2)c1

NC(=O)c1cc[nH+]c(C=Cc2nccnc2Oc2ccccc2)c1: N | 236.6
NC(=O)c1ccnc(C=Cc2[nH+]ccnc2Oc2ccccc2)c1: N | 235.4
NC(=O)c1ccnc(C=Cc2ncc[nH+]c2Oc2ccccc2)c1: N | 222.4
NC(=[OH+])c1ccnc(C=Cc2nccnc2Oc2ccccc2)c1: O | 211.0

### NC(=O)c1ccnnc1

NC(=O)c1ccn[nH+]c1: N | 217.1
NC(=O)c1cc[nH+]nc1: N | 216.0
NC(=[OH+])c1ccnnc1: O | 197.9